Calculated bond strengths (isolated molecules, 298.15 K, machine-learned potential, ±0.02 eV)

CC1C(=O)NC1C(N)=O:

{"bond": "C-C", "radicals_formed": "methyl radical, [CH3] + NC(=O)C1[CH]C(=O)N1", "bond_dissociation_enthalpy_ev": 3.949}
{"bond": "C-C", "radicals_formed": "CC1[CH]NC1=O + N[C]=O", "bond_dissociation_enthalpy_ev": 3.762}
{"bond": "C-N", "radicals_formed": "CC1C(=O)NC1[C]=O + amino radical, [NH2]", "bond_dissociation_enthalpy_ev": 4.389}
{"bond": "C-H", "radicals_formed": "[CH2]C1C(=O)NC1C(N)=O + hydrogen atom, [H]", "bond_dissociation_enthalpy_ev": 4.429}
{"bond": "C-H", "radicals_formed": "C[C]1C(=O)NC1C(N)=O + hydrogen atom, [H]", "bond_dissociation_enthalpy_ev": 4.137}
{"bond": "N-H", "radicals_formed": "CC1C(=O)[N]C1C(N)=O + hydrogen atom, [H]", "bond_dissociation_enthalpy_ev": 4.660}
{"bond": "C-H", "radicals_formed": "CC1[C](C(N)=O)NC1=O + hydrogen atom, [H]", "bond_dissociation_enthalpy_ev": 3.948}
{"bond": "N-H", "radicals_formed": "CC1C(=O)NC1C([NH])=O + hydrogen atom, [H]", "bond_dissociation_enthalpy_ev": 4.944}

CC1C(=O)NC1CCl:

{"bond": "C-C", "radicals_formed": "methyl radical, [CH3] + O=C1[CH]C(CCl)N1", "bond_dissociation_enthalpy_ev": 3.980}
{"bond": "C-C", "radicals_formed": "CC1[CH]NC1=O + [CH2]Cl", "bond_dissociation_enthalpy_ev": 3.836}
{"bond": "C-Cl", "radicals_formed": "[CH2]C1NC(=O)C1C + chlorine atom, [Cl]", "bond_dissociation_enthalpy_ev": 3.648}
{"bond": "C-H", "radicals_formed": "[CH2]C1C(=O)NC1CCl + hydrogen atom, [H]", "bond_dissociation_enthalpy_ev": 4.388}
{"bond": "C-H", "radicals_formed": "C[C]1C(=O)NC1CCl + hydrogen atom, [H]", "bond_dissociation_enthalpy_ev": 4.217}
{"bond": "N-H", "radicals_formed": "CC1C(=O)[N]C1CCl + hydrogen atom, [H]", "bond_dissociation_enthalpy_ev": 4.731}
{"bond": "C-H", "radicals_formed": "CC1[C](CCl)NC1=O + hydrogen atom, [H]", "bond_dissociation_enthalpy_ev": 4.151}
{"bond": "C-H", "radicals_formed": "CC1C(=O)NC1[CH]Cl + hydrogen atom, [H]", "bond_dissociation_enthalpy_ev": 4.251}